**Electron affinities of radicals (calculated, gas phase, 298.15 K, ±2 kJ/mol)**

{"radical": "[NH]Cc1cccc([N+](=O)[O-])c1C1CC1", "anion": "[NH-]Cc1cccc([N+](=O)[O-])c1C1CC1", "electron_affinity_kj_per_mol": 142.1}